Calculated positions (Å), relaxed molecules. Atoms in no particular order

{"atoms": ["C", "H", "H", "H", "C", "C", "H", "C", "C", "H", "N", "H", "N", "O", "H", "O", "H", "O", "H", "C", "C", "H", "H", "H"],
 "positions": [[0.272, -2.147, -0.53], [-1.218, 3.198, 2.011], [-0.5, -0.751, 0.841], [-0.847, 2.945, -0.972], [-0.627, -3.268, -0.078], [0.208, -0.926, 0.049], [-1.262, 1.217, -1.004], [1.087, 0.129, -0.411], [-1.187, 2.094, -0.362], [1.713, 1.427, 1.116], [-0.288, 1.826, 0.749], [0.16, 3.874, 1.12], [-0.446, -4.42, -0.759], [1.105, -2.462, -1.52], [0.429, 2.758, 2.475], [-1.431, -3.115, 0.821], [-2.18, 2.319, 0.022], [1.91, -0.056, -1.316], [1.628, -1.636, -1.696], [1.031, 1.482, 0.264], [-0.222, 2.977, 1.631], [-1.009, -5.212, -0.517], [1.443, 2.218, -0.442], [0.234, -4.475, -1.493]]}

SMILES: CN(C)CC(=O)/C=C(\O)C(N)=O

---

{"atoms": ["C", "F", "H", "H", "H", "O", "C", "H", "O", "C", "H", "H", "C", "F", "H", "H", "C", "H", "C", "H", "F", "H", "H", "C", "C", "O", "H", "C", "C", "C", "C"],
 "positions": [[0.436, -0.742, 1.044], [4.683, 0.628, -3.533], [-4.252, -1.394, 3.188], [-1.428, 1.782, 1.588], [0.51, -1.99, -1.359], [-1.705, -0.259, 0.006], [1.806, -0.718, -2.498], [-1.192, -0.318, 3.246], [-3.123, 1.399, 2.398], [2.591, 0.425, -2.48], [-4.335, -1.224, 1.441], [-1.867, -1.599, 2.222], [1.213, -0.344, -0.178], [3.224, 2.149, -3.947], [-5.19, -0.049, 2.477], [-1.268, 0.154, -0.744], [-3.07, 0.185, 2.375], [2.071, 1.405, 0.718], [2.694, 1.189, -1.32], [0.229, -1.812, 1.018], [2.994, 0.179, -4.789], [1.008, -0.523, 1.946], [1.728, -1.309, -3.399], [-4.303, -0.666, 2.379], [-1.73, -0.524, 2.32], [-0.618, 1.353, 1.268], [3.304, 2.082, -1.315], [-0.903, -0.007, 1.144], [1.121, -1.096, -1.347], [3.368, 0.842, -3.691], [2.008, 0.806, -0.179]]}

SMILES: CC(=O)CC(O)(O)Cc1ccc(C(F)(F)F)cc1

---

{"atoms": ["C", "C", "Cl", "C", "C", "C", "H", "H", "H", "C", "C", "H", "H", "O", "C", "C", "C", "H", "H"],
 "positions": [[0.703, 0.857, -0.222], [1.663, -1.016, 1.607], [4.219, -0.73, 0.793], [-0.181, 0.215, 0.641], [2.528, -0.368, 0.735], [-1.637, 0.491, 0.602], [0.324, 1.587, -0.922], [2.755, 1.066, -0.839], [-0.977, -0.825, -3.825], [-1.396, -0.491, -2.908], [-2.448, 0.33, -0.625], [2.048, -1.737, 2.312], [-2.16, 0.346, 1.542], [-2.077, 1.625, -0.138], [-1.861, -0.103, -1.867], [0.309, -0.714, 1.557], [2.061, 0.57, -0.176], [-3.5, 0.1, -0.506], [-0.372, -1.208, 2.238]]}

SMILES: C#C[C@@H]1O[C@@H]1c1ccc(Cl)cc1